Proton affinities of NCc1cccc(NC(=O)CC=O)c1 (computed, isolated molecules, 298.15 K, from a machine-learned potential, ±2 kJ/mol)

ion formed: atom | proton affinity (kJ/mol)
[NH3+]Cc1cccc(NC(=O)CC=O)c1: N | 944
NCc1cccc(NC(=[OH+])CC=O)c1: O | 911